Bond lengths and angles of CC(=O)NC/C(=N\O)C(C)(C)C, computed (gas phase, atoms numbered as in the SMILES, hydrogens last)

bond	length (Å)
C1-C2	1.508
C2=O3	1.221
C2-N4	1.357
N4-C5	1.447
C5-C6	1.512
C6=N7	1.278
N7-O8	1.418
C6-C9	1.513
C9-C10	1.533
C9-C11	1.525
C9-C12	1.533

angle	value (degrees)
C1-C2-O3	121.7
C1-C2-N4	115.4
O3-C2-N4	122.9
C2-N4-C5	122.0
N4-C5-C6	111.7
C5-C6-N7	121.7
C5-C6-C9	120.3
N7-C6-C9	118.0
C6-N7-O8	111.0
C6-C9-C10	108.4
C6-C9-C11	111.4
C6-C9-C12	108.9
C10-C9-C11	109.4
C10-C9-C12	109.6